Calculated enthalpies of isomers (gas phase, 298.15 K):

C10H18N2 (±0.9 kJ/mol)

isomer	relative enthalpy (kJ/mol)
CC(C)[C@@H]1CC[C@@H](N)[C@H](C#N)C1	0
CC(C)[C@@H]1CC[C@@H](N)[C@@H](C#N)C1	1
CC(C)[C@@H]1CC[C@H](N)[C@H](C#N)C1	4
CC(C)[C@@H]1CC[C@H](N)[C@@H](C#N)C1	7

C7H8FNO2 (±2 kJ/mol)

isomer	relative enthalpy (kJ/mol)
CCOc1nccc(F)c1O	0
CC(=O)Nc1cc(C)oc1F	7

C9H13NO2 (±0.9 kJ/mol)

isomer	relative enthalpy (kJ/mol)
C#CCC(=O)/C=C/[C@@H](O)N(C)C	0
C#CCC(=O)/C=C\[C@@H](O)N(C)C	1

C12H12N4OS (±1.2 kJ/mol)

isomer	relative enthalpy (kJ/mol)
CCc1c[nH]nc1C(=O)S/C=C/c1ccnnc1	0
CCc1c[nH]nc1C(=O)S/C=C\c1ccnnc1	2